Calculated positions (pm), relaxed molecules. Atoms in the order of the SMILES, hydrogens last

atom  x (pm)  y (pm)  z (pm)
O1    -184.7  -240.8  178.4
C2    -97.6   -204.6  103.5
C3    -118.7  -99.5   -3.1
N4    4.6     -27.7   -27.1
C5    2.1     98.8    -21.4
C6    127.9   176.3   -44.7
O7    237.4   93.3    -71.4
H8    3.8     -247.8  107.5
H9    -202.7  -35.7   25.5
H10   -145.4  -153.2  -94.7
H11   -89.0   155.4   0.2
H12   147.5   237.7   43.9
H13   111.3   245.3   -128.1
H14   203.3   2.9     -68.6

Bonds of each atom but hydrogen, with their lengths:
O1: C2 120.4
C2: O1 120.4, C3 151.2, H8 110.3
C3: C2 151.2, N4 144.7, H9 109.3, H10 109.5
N4: C3 144.7, C5 126.7
C5: N4 126.7, C6 149.6, H11 109.4
C6: C5 149.6, O7 140.0, H12 109.6, H13 109.5
O7: C6 140.0, H14 96.7

Double bonds: O1=C2, N4=C5

N4=C5 E: C3 and C6 on opposite sides

SMILES: O=CC/N=C/CO

---

atom  x (pm)  y (pm)  z (pm)
C1    -67.8   -168.9  246.9
C2    12.1    -216.8  128.8
O3    -15.5   -317.9  68.2
C4    130.0   -130.0  87.7
C5    80.7    -9.2    14.9
C6    21.1    -2.6    -112.5
C7    -10.5   130.8   -132.4
Si8   -88.6   221.1   -274.5
N9    30.5    193.2   -18.7
N10   85.6    111.2   71.8
H11   -160.0  -225.5  255.2
H12   -88.5   -62.3   238.0
H13   -8.4    -182.6  337.3
H14   194.8   -189.7  23.9
H15   185.0   -97.1   175.8
H16   3.4     -84.5   -180.2
H17   1.4     223.9   -391.1
H18   -113.9  359.4   -229.1
H19   -215.5  156.7   -312.3
H20   24.1    291.1   2.4

Bonds of each atom but hydrogen, with their lengths:
C1: C2 150.4, H11 108.5, H12 109.0, H13 109.0
C2: C1 150.4, O3 121.1, C4 152.1
O3: C2 121.1
C4: C2 152.1, C5 149.4, H14 108.8, H15 108.9
C5: C4 149.4, C6 140.8, N10 133.3
C6: C5 140.8, C7 138.5, H16 107.7
C7: C6 138.5, Si8 185.6, N9 136.0
Si8: C7 185.6, H17 147.3, H18 147.7, H19 147.2
N9: C7 136.0, N10 134.0, H20 100.4
N10: C5 133.3, N9 134.0

Double bond: C2=O3
Aromatic bonds: C5:C6, C5:N10, C6:C7, C7:N9, N9:N10

SMILES: CC(=O)Cc1cc([SiH3])[nH]n1

---

atom  x (pm)  y (pm)  z (pm)
C1    322.2   209.5   -264.3
C2    189.3   217.0   -262.6
C3    98.5    107.0   -308.8
C4    10.2    58.4    -198.3
C5    48.5    5.5     -72.3
C6    -69.5   -21.9   -10.7
C7    -103.6  -77.1   120.0
C8    -236.5  -82.5   162.7
C9    -268.1  -134.5  287.6
C10   -165.6  -180.5  368.2
F11   -195.7  -230.7  488.9
C12   -33.0   -176.6  328.8
C13   -2.6    -124.6  204.0
O14   -171.5  11.6    -91.9
N15   -120.1  63.0    -211.0
H16   372.8   121.1   -301.0
H17   383.6   291.4   -229.9
H18   140.9   306.6   -225.2
H19   158.4   24.0    -346.6
H20   34.2    141.5   -389.9
H21   148.3   -7.7    -34.5
H22   -314.8  -45.8   98.1
H23   -370.1  -139.3  322.5
H24   43.8    -213.8  394.9
H25   100.3   -121.6  171.4

Bonds of each atom but hydrogen, with their lengths:
C1: C2 133.1, H16 108.3, H17 108.0
C2: C1 133.1, C3 149.9, H18 108.5
C3: C2 149.9, C4 149.6, H19 109.1, H20 109.1
C4: C3 149.6, C5 141.9, N15 131.0
C5: C4 141.9, C6 135.9, H21 107.5
C6: C5 135.9, C7 145.9, O14 134.6
C7: C6 145.9, C8 139.7, C13 139.7
C8: C7 139.7, C9 138.9, H22 107.9
C9: C8 138.9, C10 138.3, H23 107.9
C10: C9 138.3, F11 134.1, C12 138.4
F11: C10 134.1
C12: C10 138.4, C13 138.6, H24 107.9
C13: C7 139.7, C12 138.6, H25 108.0
O14: C6 134.6, N15 139.5
N15: C4 131.0, O14 139.5

Double bond: C1=C2
Aromatic bonds: C4:C5, C4:N15, C5:C6, C6:O14, C7:C8, C7:C13, C8:C9, C9:C10, C10:C12, C12:C13, O14:N15

SMILES: C=CCc1cc(-c2ccc(F)cc2)on1

---

atom  x (pm)  y (pm)  z (pm)
O1    68.8    165.0   -138.0
C2    41.4    57.4    -183.1
O3    94.5    6.0     -293.6
C4    -58.1   -37.1   -115.4
O5    -79.2   -146.6  -161.7
C6    -134.0  17.4    5.2
O7    -229.1  88.1    -17.5
C8    -86.8   -22.9   141.9
C9    58.2    17.5    162.6
O10   135.0   -57.8   69.4
H11   55.4    -82.2   -305.0
H12   -93.9   -131.6  150.4
H13   -152.0  23.5    215.6
H14   70.4    124.6   144.9
H15   88.6    -5.3    264.9
H16   220.9   -16.2   59.4

Bonds of each atom but hydrogen, with their lengths:
O1: C2 119.8
C2: O1 119.8, O3 132.9, C4 153.0
O3: C2 132.9, H11 97.1
C4: C2 153.0, O5 120.7, C6 152.6
O5: C4 120.7
C6: C4 152.6, O7 120.7, C8 150.1
O7: C6 120.7
C8: C6 150.1, C9 151.9, H12 109.3, H13 108.8
C9: C8 151.9, O10 142.3, H14 109.2, H15 109.1
O10: C9 142.3, H16 96.0

Double bonds: O1=C2, C4=O5, C6=O7

SMILES: O=C(O)C(=O)C(=O)CCO

---

atom  x (pm)  y (pm)  z (pm)
C1    -156.4  51.4    426.3
O2    -108.6  -39.0   326.1
C3    11.5    -7.0    275.1
O4    75.9    88.5    309.4
C5    50.5    -108.5  169.3
O6    179.3   -89.9   118.7
C7    192.7   23.2    32.4
C8    104.6   14.8    -89.0
C9    115.8   -92.4   -177.7
C10   34.1    -102.0  -289.2
C11   -61.3   -3.3    -315.8
N12   -147.6  -15.6   -424.9
C13   -73.1   104.1   -227.6
C14   8.9     112.1   -115.6
H15   -251.8  11.5    458.3
H16   -168.4  151.0   384.6
H17   -86.6   55.8    509.5
H18   -25.8   -105.9  90.9
H19   47.4    -207.3  214.9
H20   297.9   22.4    4.3
H21   172.5   115.0   87.7
H22   189.0   -169.8  -158.3
H23   44.0    -186.1  -356.6
H24   -184.6  71.7    -458.5
H25   -111.1  -71.4   -500.3
H26   -147.2  180.8   -246.2
H27   -1.8    196.0   -47.9

Bonds of each atom but hydrogen, with their lengths:
C1: O2 143.2, H15 108.2, H16 108.6, H17 108.7
O2: C1 143.2, C3 134.3
C3: O2 134.3, O4 120.2, C5 151.7
O4: C3 120.2
C5: C3 151.7, O6 139.6, H18 109.4, H19 108.9
O6: C5 139.6, C7 142.9
C7: O6 142.9, C8 150.2, H20 108.9, H21 109.1
C8: C7 150.2, C9 139.6, C14 139.0
C9: C8 139.6, C10 138.6, H22 108.3
C10: C9 138.6, C11 139.8, H23 108.2
C11: C10 139.8, N12 139.6, C13 139.5
N12: C11 139.6, H24 100.6, H25 100.7
C13: C11 139.5, C14 139.0, H26 108.3
C14: C8 139.0, C13 139.0, H27 108.3

Double bond: C3=O4
Aromatic bonds: C8:C9, C8:C14, C9:C10, C10:C11, C11:C13, C13:C14

SMILES: COC(=O)COCc1ccc(N)cc1

---

atom  x (pm)  y (pm)  z (pm)
O1    -126.4  -96.4   -135.5
C2    -9.7    -24.9   -171.7
C3    -5.2    114.6   -111.4
C4    -16.0   114.0   39.6
O5    93.0    41.4    97.1
C6    53.9    -56.1   187.8
O7    -6.8    -167.8  125.6
H8    -114.3  -126.9  -44.9
H9    -10.0   -17.8   -280.3
H10   80.1    -80.0   -142.6
H11   88.0    163.2   -141.0
H12   -87.9   174.0   -150.8
H13   -110.6  68.6    69.6
H14   -13.2   215.9   78.5
H15   143.9   -86.0   241.3
H16   -21.1   -18.3   257.4
H17   62.2    -217.6  81.0

Bonds of each atom but hydrogen, with their lengths:
O1: C2 141.6, H8 96.4
C2: O1 141.6, C3 152.0, H9 108.8, H10 109.3
C3: C2 152.0, C4 151.4, H11 109.2, H12 109.2
C4: C3 151.4, O5 143.0, H13 109.1, H14 109.1
O5: C4 143.0, C6 138.8
C6: O5 138.8, O7 141.5, H15 108.9, H16 109.1
O7: C6 141.5, H17 96.1

SMILES: OCCCOCO